# Calculated geometry (gas phase, Å, at the energy minimum)

38
C12H15N7O3S
C 0.613 1.437 0.308
C -4.907 -0.132 0.471
O -2.504 1.718 0.557
C -2.413 0.499 0.450
H 3.567 -4.383 -2.140
S 2.514 -0.355 1.223
C 3.921 -1.777 -0.667
C 0.928 -0.122 -1.202
H 1.241 0.125 -2.214
H 4.638 -1.369 1.282
H 4.641 0.026 0.186
N -1.360 -0.087 -0.157
H -0.308 4.631 0.084
C -0.298 0.708 -0.719
N 3.678 -1.342 -1.927
H -3.197 -1.469 0.878
C 1.822 0.592 -0.128
C 4.094 -0.864 0.488
N 3.923 -3.101 -0.583
H -3.764 0.917 2.695
H 2.598 1.201 -0.586
H -5.390 -0.923 -0.099
O 1.860 3.410 -0.251
H -1.216 3.174 0.432
H -0.699 1.371 -1.485
H -1.300 -1.092 -0.196
C -4.069 -0.069 2.346
H 0.284 1.259 1.333
N 3.666 -3.429 -1.836
H -4.991 0.824 -0.046
N 3.514 -2.416 -2.661
N -0.336 3.646 0.275
C 0.760 -1.560 -1.104
O -5.409 -0.052 1.817
C 0.790 2.931 0.081
H -3.951 -0.813 3.130
N 0.538 -2.691 -1.004
C -3.479 -0.423 0.971

Structure: N#C[C@H]1[C@@H](NC(=O)C2COC2)[C@H](C(N)=O)[C@H]1SCc1nn[nH]n1

38
C15H16F3N3O
H -0.969 -2.375 -2.893
C 0.155 -0.514 2.676
H -1.877 0.988 -1.123
F 1.339 3.491 3.035
H 1.112 0.198 -5.871
C -0.297 0.930 -2.557
H 0.750 -0.879 3.513
C -0.281 1.453 1.207
N 0.156 -0.661 -4.247
H -1.164 -5.288 -0.022
H -1.347 1.434 1.454
C 0.690 0.385 -4.894
H 1.032 0.676 -0.301
H -1.459 -0.896 0.461
H -1.979 -1.252 -1.986
F 0.551 3.236 5.027
C -0.160 -1.819 -0.969
H -0.896 -0.574 2.968
H 0.152 -2.390 1.632
C 0.404 -1.351 1.429
C -0.389 -0.854 0.216
C -0.949 -1.493 -2.258
F 2.195 2.023 4.342
C -0.524 -3.184 -0.575
H 0.908 -1.813 -1.213
C -0.823 1.271 -1.203
C 0.491 0.931 2.400
C -0.872 -4.301 -0.282
N 0.760 1.636 -4.467
C 1.034 2.590 3.981
H 1.470 -1.327 1.179
C -0.036 0.619 -0.056
O 0.131 1.699 3.576
H -0.768 2.355 -1.108
N 0.250 1.912 -3.263
H 1.565 1.036 2.229
H -0.008 2.491 1.019
C -0.347 -0.383 -3.056

Structure: C#C[C@H]1Cc2ncnnc2C[C@H]2C[C@@H](OC(F)(F)F)CC[C@@H]21

38
C15H16F3N3O
H 0.805 1.222 -2.629
C -0.241 0.709 2.602
H -3.569 2.297 -0.428
H 0.253 -2.587 0.449
C 0.679 0.702 -0.542
H -0.696 0.442 -2.171
C 0.151 2.106 -0.183
H -0.938 -0.442 0.282
C -1.626 2.368 4.041
O 0.974 -3.291 -1.967
H 0.424 -1.247 2.326
C -2.510 2.238 -0.368
C -1.307 2.187 -0.307
C 0.555 -0.290 1.823
H 0.579 2.785 -0.926
H 0.494 3.720 1.217
H -2.210 3.028 4.667
C 0.387 0.421 -2.017
N -1.726 1.077 4.314
F 0.907 -5.187 -2.992
H 0.699 -1.102 -3.522
H -0.708 -2.092 -1.752
C 0.210 -4.104 -2.696
H 1.769 0.742 -0.413
C 0.372 -2.021 -1.609
C 0.156 -0.433 0.347
C 0.682 -1.783 -0.149
C 0.942 -0.921 -2.476
C -0.195 2.089 2.332
H 1.663 2.399 1.324
F -0.901 -4.486 -2.050
H 2.030 -0.937 -2.380
N -0.890 2.933 3.074
H 1.619 -0.037 1.875
F -0.201 -3.543 -3.844
H 1.768 -1.825 -0.018
C 0.604 2.638 1.193
N -1.003 0.229 3.578

Structure: C#C[C@H]1Cc2ncnnc2C[C@@H]2C[C@H](OC(F)(F)F)CC[C@H]21

31
C10H13ClN6O
N 2.766 0.304 -2.760
C -0.096 -1.082 -0.919
N 1.578 0.338 -2.130
H 1.868 -1.150 2.618
H 4.070 -1.275 -3.128
N -4.864 1.307 1.119
C 3.138 -0.968 -2.686
H 1.231 1.193 3.001
N -0.597 1.223 -0.421
H 1.509 -1.983 1.112
C -3.005 1.266 0.094
Cl -1.903 3.327 -1.192
C 1.115 -1.278 1.841
C 0.782 0.069 1.210
C -0.367 -0.078 0.209
O -4.645 0.045 0.552
N -3.885 2.033 0.837
H 1.105 1.213 -1.986
H 1.656 0.430 0.663
N -3.457 0.061 -0.086
H -0.085 -2.086 -0.498
H 0.230 -1.717 2.307
C -1.725 1.772 -0.443
H 2.221 -2.804 -1.785
H -0.939 -1.046 -1.613
H 0.220 2.070 1.857
C 0.418 1.088 2.284
H -1.252 -0.423 0.752
C 1.190 -0.866 -1.646
C 2.191 -1.749 -1.995
H -0.470 0.767 2.834

Structure: CC(C)[C@H](Cc1ccn[nH]1)/N=C(/Cl)c1nnon1

31
C10H13ClN6O
H 3.020 -3.432 -2.034
Cl 0.259 1.641 -2.265
N 2.891 1.836 0.733
C 2.435 -2.867 -1.329
N 2.585 3.137 -1.039
H -0.316 -1.472 1.618
C -2.033 0.477 0.875
C -0.437 -1.490 0.532
H -3.204 2.288 1.003
C 1.038 -2.858 -1.148
H -4.099 0.022 1.283
H -2.689 1.881 -0.634
H -1.536 2.568 0.513
H -3.088 -1.412 1.186
N 2.046 -1.524 0.249
N 0.305 0.761 0.278
C -3.255 -0.426 0.759
H -1.130 -0.120 -0.990
C -2.380 1.888 0.413
H -1.715 0.518 1.921
C -0.855 -0.085 0.070
C 0.819 -1.970 -0.115
O 3.728 3.456 -0.398
H 2.253 -0.819 0.936
C 0.832 1.448 -0.628
N 3.047 -2.049 -0.479
H 0.294 -3.421 -1.683
H -3.542 -0.550 -0.287
H -1.233 -2.194 0.298
C 2.085 2.161 -0.343
N 3.875 2.606 0.705

Structure: CC(C)[C@H](Cc1ccn[nH]1)/N=C(\Cl)c1nnon1

13
C3H4N2O3S
H 1.027 -1.185 -1.897
O 0.065 1.545 2.432
H -2.137 -0.097 -1.647
N 0.350 0.571 1.759
N 0.629 -0.606 -1.176
C -0.153 0.546 0.364
O 1.853 1.401 -0.947
S -2.076 -1.191 -0.877
H -0.217 -1.653 0.493
H -0.936 1.289 0.273
C -0.439 -0.857 -0.214
C 0.997 0.612 -0.683
O 1.037 -0.374 2.119

Structure: O=C1N[C@H](S)[C@H]1[N+](=O)[O-]